## Conformers of C=C(C)CO, calculated (isolated molecules, atoms numbered as in the SMILES, hydrogens last, from a machine-learned potential, ±0.004 eV)

| conformer | shape | energy above the lowest (eV) |
| --- | --- | --- |
| 1 | C1-C2-C4-O5 -119°; C2-C4-O5-H13 61° | 0.000 |
| 2 | C1-C2-C4-O5 -7°; C2-C4-O5-H13 -59° | 0.007 |
| 3 | C1-C2-C4-O5 0°; C2-C4-O5-H13 179° | 0.039 |
| 4 | C1-C2-C4-O5 -126°; C2-C4-O5-H13 -173° | 0.044 |

13
C=C(C)CO conformer 1, 0.000 eV
C -1.5133 -0.0097 0.6125
C -0.2829 -0.1726 0.1218
C 0.0213 -1.0549 -1.0500
C 0.8848 0.5482 0.7321
O 1.5205 1.4222 -0.1950
H -2.3640 -0.5214 0.1843
H -1.6952 0.6361 1.4610
H -0.8837 -1.5019 -1.4549
H 0.5194 -0.4887 -1.8361
H 0.7026 -1.8547 -0.7544
H 0.5653 1.0912 1.6247
H 1.6567 -0.1635 1.0252
H 0.8686 2.0697 -0.4711

13
C=C(C)CO conformer 2, 0.007 eV
C -0.8750 -1.1023 -0.5614
C -0.2145 -0.0121 -0.1720
C -0.7828 1.3706 -0.2781
C 1.1702 -0.0762 0.4114
O 1.6509 -1.3784 0.6651
H -1.8717 -1.0292 -0.9735
H -0.4266 -2.0826 -0.4935
H -1.7745 1.3556 -0.7246
H -0.8527 1.8372 0.7060
H -0.1408 2.0084 -0.8885
H 1.8766 0.3733 -0.2884
H 1.1978 0.5355 1.3213
H 1.0432 -1.7999 1.2762

13
C=C(C)CO conformer 3, 0.039 eV
C -0.5437 1.2698 -0.7758
C 0.1066 0.3078 -0.1242
C 1.5625 0.3887 0.2226
C -0.5674 -0.9522 0.3242
O -1.9340 -0.9476 -0.0418
H -0.0280 2.1675 -1.0861
H -1.5934 1.1743 -1.0046
H 2.1186 -0.4354 -0.2279
H 1.9941 1.3236 -0.1261
H 1.7113 0.3228 1.3018
H -0.4561 -1.0413 1.4113
H -0.0472 -1.8061 -0.1247
H -2.3232 -1.7719 0.2511

13
C=C(C)CO conformer 4, 0.044 eV
C -0.1506 1.6980 -0.2181
C -0.0025 0.4094 0.0914
C -0.2164 -0.1326 1.4708
C 0.4230 -0.5813 -0.9484
O -0.5317 -1.6390 -0.9833
H -0.4228 2.4276 0.5320
H -0.0019 2.0526 -1.2288
H -0.5256 0.6521 2.1574
H -0.9767 -0.9118 1.4557
H 0.7009 -0.5870 1.8505
H 0.4970 -0.0902 -1.9210
H 1.4095 -0.9794 -0.6852
H -0.2022 -2.3183 -1.5731